# Vibrations, computed (isolated molecules, harmonic)

## CN(C)/C(=C/N)c1cccc(C#N)c1, C11H13N3

Harmonic vibrations (cm^-1): 40, 74, 92, 111, 149, 180, 217, 222, 249, 292, 322, 329, 354, 386, 399, 424, 455, 465, 536, 552, 584, 594, 663, 698, 704, 738, 819, 855, 868, 932, 944, 950, 1008, 1014, 1063, 1076, 1111, 1121, 1150, 1163, 1184, 1188, 1223, 1256, 1285, 1303, 1339, 1365, 1412, 1443, 1453, 1472, 1490, 1504, 1509, 1518, 1529, 1624, 1645, 1655, 1705, 2281, 2949, 2969, 3080, 3085, 3130, 3135, 3187, 3201, 3207, 3213, 3215, 3537, 3640
Zero-point energy: 139.9 kcal/mol
Entropy at 298.15 K (vibrations below 60 cm^-1 counted as 60): 477.7 J/(mol K)
Rotational constants (GHz): 1.035, 0.464, 0.367

## CN(C)/C(=C\N)c1cccc(C#N)c1, C11H13N3

Harmonic vibrations (cm^-1): 42, 80, 87, 106, 152, 172, 191, 214, 226, 268, 285, 327, 340, 378, 393, 426, 449, 462, 501, 560, 603, 658, 666, 696, 702, 712, 812, 826, 891, 919, 933, 957, 999, 1013, 1061, 1077, 1112, 1117, 1126, 1181, 1187, 1192, 1251, 1263, 1286, 1301, 1337, 1346, 1396, 1446, 1448, 1472, 1492, 1504, 1510, 1518, 1530, 1618, 1626, 1644, 1707, 2280, 2972, 2985, 3068, 3074, 3126, 3127, 3185, 3200, 3202, 3211, 3215, 3530, 3662
Zero-point energy: 139.6 kcal/mol
Entropy at 298.15 K (vibrations below 60 cm^-1 counted as 60): 482.1 J/(mol K)
Rotational constants (GHz): 1.150, 0.443, 0.357

## C=CCN(C=O)CCc1ccccc1, C12H15NO

Harmonic vibrations (cm^-1): 23, 38, 52, 74, 85, 120, 161, 211, 299, 311, 325, 355, 388, 412, 423, 476, 505, 579, 596, 628, 712, 740, 765, 782, 826, 862, 910, 928, 953, 961, 977, 989, 1000, 1006, 1019, 1020, 1025, 1038, 1050, 1106, 1153, 1171, 1184, 1198, 1233, 1237, 1260, 1317, 1318, 1333, 1358, 1371, 1375, 1401, 1426, 1461, 1466, 1485, 1486, 1494, 1498, 1533, 1631, 1654, 1693, 1740, 2980, 3039, 3049, 3063, 3087, 3107, 3122, 3139, 3158, 3164, 3173, 3185, 3194, 3207, 3237
Zero-point energy: 154.6 kcal/mol
Entropy at 298.15 K (vibrations below 60 cm^-1 counted as 60): 486.2 J/(mol K)
Rotational constants (GHz): 0.893, 0.553, 0.431

## NCc1cc(N)nc(-c2ccccc2)c1, C12H13N3

Harmonic vibrations (cm^-1): 36, 46, 89, 106, 160, 208, 214, 250, 263, 293, 334, 379, 409, 413, 462, 522, 542, 554, 595, 620, 627, 670, 680, 705, 758, 786, 841, 859, 866, 877, 888, 939, 978, 991, 1001, 1006, 1018, 1027, 1050, 1077, 1089, 1101, 1164, 1172, 1181, 1192, 1201, 1261, 1290, 1317, 1332, 1354, 1390, 1434, 1460, 1479, 1501, 1508, 1537, 1617, 1628, 1642, 1651, 1658, 1666, 2997, 3057, 3179, 3186, 3194, 3200, 3203, 3206, 3215, 3505, 3580, 3595, 3696
Zero-point energy: 145.5 kcal/mol
Entropy at 298.15 K (vibrations below 60 cm^-1 counted as 60): 473.2 J/(mol K)
Rotational constants (GHz): 1.198, 0.336, 0.268

## C/N=C(\O)CSC, C4H9NOS

Harmonic vibrations (cm^-1): 47, 64, 95, 161, 202, 224, 290, 333, 408, 565, 611, 672, 725, 787, 867, 884, 983, 1011, 1050, 1120, 1156, 1182, 1252, 1262, 1362, 1371, 1443, 1454, 1478, 1488, 1499, 1511, 1772, 3032, 3048, 3063, 3098, 3133, 3137, 3142, 3153, 3672
Zero-point energy: 82.6 kcal/mol
Entropy at 298.15 K (vibrations below 60 cm^-1 counted as 60): 392.8 J/(mol K)
Rotational constants (GHz): 4.487, 1.191, 1.154